**Enthalpies of isomers of C5H8ClF (calculated, isolated molecules, 298.15 K, machine-learned potential, ±0.7 kJ/mol)**

isomer: ΔH relative to the lowest isomer listed (kJ/mol)
F[C@@H]1CCC[C@H]1Cl: 0
F[C@@H]1CCC[C@@H]1Cl: 9